Calculated positions (Å) and forces (meV/Å, ±9), distorted molecules. Atoms in the order of the SMILES, hydrogens last

## C[C@H](CC=O)OC(=O)Cc1ccncc1

Energy above the relaxed shape: 6927 meV

{"atoms": ["C", "C", "C", "C", "O", "O", "C", "O", "C", "C", "C", "C", "N", "C", "C", "H", "H", "H", "H", "H", "H", "H", "H", "H", "H", "H", "H", "H"],
 "positions": [[-1.888, -1.705, -0.404], [-0.757, -1.954, 0.681], [-1.246, -2.16, 1.868], [-0.261, -2.183, 3.027], [-0.051, -1.742, 4.125], [0.228, -0.888, 0.712], [1.052, -0.854, -0.293], [1.416, -1.733, -1.27], [1.921, 0.434, -0.224], [1.249, 1.551, -0.779], [1.316, 1.834, -2.141], [0.574, 3.006, -2.605], [-0.216, 3.664, -1.904], [-0.399, 3.368, -0.739], [0.507, 2.296, -0.125], [-2.452, -0.646, -0.136], [-1.301, -1.606, -1.529], [-2.709, -2.42, -0.335], [-0.165, -2.978, 0.273], [-1.818, -1.157, 2.302], [-2.039, -2.947, 1.992], [0.379, -3.192, 2.682], [2.872, 0.12, -0.767], [2.083, 0.549, 0.759], [1.957, 1.354, -2.781], [0.584, 3.187, -3.745], [-1.088, 4.042, -0.011], [0.252, 2.195, 0.975]],
 "forces": [[1456.0, 3451.0, -1314.0], [3412.0, -2306.0, -10524.0], [-6364.0, 3699.0, 11918.0], [2726.0, -5948.0, -978.0], [-1232.0, 1040.0, -1129.0], [-1489.0, -1090.0, -405.0], [4844.0, -2207.0, -5603.0], [-3282.0, 3852.0, 5522.0], [1419.0, -4328.0, -2686.0], [3730.0, -2948.0, -5600.0], [-2197.0, 3924.0, -395.0], [4767.0, -5693.0, -5295.0], [-3458.0, 4876.0, -3095.0], [854.0, -1748.0, 8881.0], [-9166.0, 7341.0, 6720.0], [1683.0, -2397.0, -771.0], [-2122.0, -450.0, 3205.0], [546.0, -364.0, -327.0], [-1153.0, 2612.0, 981.0], [403.0, -1785.0, -1650.0], [1209.0, 450.0, -172.0], [-178.0, 1911.0, 975.0], [-1211.0, 729.0, 738.0], [948.0, 685.0, 3613.0], [1247.0, -1218.0, -1477.0], [263.0, -20.0, 1908.0], [1547.0, -1839.0, -1777.0], [798.0, -230.0, -1264.0]]}

## NCCCCCF

Energy above the relaxed shape: 1010 meV

{"atoms": ["N", "C", "C", "C", "C", "C", "F", "H", "H", "H", "H", "H", "H", "H", "H", "H", "H", "H", "H"],
 "positions": [[1.889, 1.292, 1.531], [2.17, 0.482, 0.346], [0.971, 0.453, -0.587], [-0.305, -0.005, -0.037], [-1.418, -0.304, -0.942], [-2.631, -0.967, -0.342], [-2.326, -2.278, 0.015], [1.231, 0.816, 2.134], [2.731, 1.416, 2.076], [2.457, -0.549, 0.587], [3.015, 0.938, -0.17], [1.247, -0.09, -1.496], [0.729, 1.477, -0.88], [0.006, -1.209, 0.381], [-0.577, 0.364, 0.906], [-1.711, 0.695, -1.274], [-1.115, -0.86, -1.833], [-3.459, -1.012, -1.049], [-2.957, -0.456, 0.564]],
 "forces": [[11.0, 10.0, 0.0], [-219.0, -89.0, 156.0], [526.0, 1740.0, -962.0], [1899.0, -7321.0, 2376.0], [-1017.0, 1229.0, -1173.0], [178.0, -51.0, 225.0], [-37.0, 30.0, -16.0], [7.0, -18.0, 10.0], [-10.0, -1.0, -5.0], [-37.0, -22.0, 5.0], [-71.0, -12.0, -46.0], [-178.0, -58.0, 96.0], [657.0, 393.0, -373.0], [-711.0, 2769.0, -802.0], [-576.0, 1348.0, 918.0], [-646.0, -28.0, -554.0], [161.0, 42.0, 150.0], [81.0, 32.0, -9.0], [-19.0, 7.0, 5.0]]}

## C=CC[C@H](C)OOC

Energy above the relaxed shape: 2497 meV

{"atoms": ["C", "C", "C", "C", "C", "O", "O", "C", "H", "H", "H", "H", "H", "H", "H", "H", "H", "H", "H", "H"],
 "positions": [[0.236, 2.812, 1.274], [-0.16, 1.892, 0.599], [0.084, 0.742, -0.129], [-0.445, -0.575, 0.432], [0.087, -0.885, 1.813], [-0.026, -1.676, -0.368], [-0.741, -1.561, -1.632], [0.239, -1.786, -2.622], [-0.226, 3.657, 1.764], [1.31, 2.708, 1.364], [-1.559, 2.066, 0.513], [1.174, 0.744, -0.059], [-0.189, 0.783, -1.184], [-1.538, -0.56, 0.442], [-0.167, -0.077, 2.496], [-0.336, -1.814, 2.188], [1.172, -0.982, 1.783], [0.709, -2.759, -2.485], [-0.304, -1.767, -3.564], [0.998, -1.003, -2.608]],
 "forces": [[5702.0, 5636.0, 4607.0], [-12806.0, -2671.0, -3667.0], [2995.0, -2459.0, -1296.0], [-143.0, -19.0, 255.0], [22.0, 13.0, -4.0], [3.0, 171.0, 6.0], [-10.0, 26.0, 13.0], [3.0, 9.0, -19.0], [-296.0, -370.0, -259.0], [800.0, 849.0, 654.0], [3165.0, -544.0, 154.0], [670.0, -1063.0, -598.0], [-100.0, 358.0, 166.0], [5.0, 78.0, -15.0], [-20.0, 4.0, 9.0], [-12.0, 0.0, -3.0], [12.0, 1.0, -3.0], [2.0, -13.0, -5.0], [4.0, 1.0, 13.0], [3.0, -8.0, -6.0]]}

## CC(C)(C)COCOCc1cccs1

Energy above the relaxed shape: 406 meV

{"atoms": ["C", "C", "C", "C", "C", "O", "C", "O", "C", "C", "C", "C", "C", "S", "H", "H", "H", "H", "H", "H", "H", "H", "H", "H", "H", "H", "H", "H", "H", "H", "H", "H"],
 "positions": [[-1.283, 1.051, -1.86], [-0.276, 0.076, -2.465], [0.963, 0.833, -2.936], [-0.913, -0.658, -3.642], [0.116, -0.966, -1.429], [0.72, -0.326, -0.315], [1.121, -1.221, 0.678], [0.043, -1.87, 1.302], [-0.856, -0.972, 1.946], [-0.217, -0.174, 3.036], [0.025, 1.112, 3.142], [0.659, 1.613, 4.242], [0.946, 0.578, 5.084], [0.41, -0.92, 4.454], [-0.851, 1.577, -1.011], [-1.59, 1.789, -2.602], [-2.177, 0.523, -1.52], [1.69, 0.149, -3.379], [0.691, 1.571, -3.692], [1.441, 1.348, -2.106], [-1.809, -1.196, -3.331], [-0.218, -1.378, -4.079], [-1.196, 0.049, -4.421], [-0.768, -1.524, -1.104], [0.827, -1.681, -1.863], [1.691, -0.63, 1.394], [1.73, -2.026, 0.262], [-1.283, -0.275, 1.22], [-1.652, -1.605, 2.333], [-0.31, 1.827, 2.255], [0.914, 2.641, 4.451], [1.446, 0.617, 6.037]],
 "forces": [[-23.0, -8.0, -27.0], [15.0, -1.0, -12.0], [-2.0, -23.0, -37.0], [21.0, -8.0, 29.0], [18.0, 4.0, 13.0], [3.0, -20.0, 21.0], [-34.0, -3.0, -45.0], [3.0, 41.0, 31.0], [4.0, 151.0, -80.0], [-109.0, -2727.0, 572.0], [-1907.0, 4787.0, -5186.0], [993.0, -7.0, 1966.0], [217.0, -198.0, 488.0], [154.0, -417.0, 407.0], [8.0, 10.0, 20.0], [3.0, -8.0, 8.0], [8.0, 6.0, 1.0], [-16.0, 15.0, 13.0], [1.0, -4.0, 7.0], [10.0, 11.0, 15.0], [-9.0, -9.0, -2.0], [-1.0, 4.0, -1.0], [-12.0, 17.0, -14.0], [-13.0, -6.0, -2.0], [0.0, -2.0, -7.0], [10.0, 17.0, 24.0], [-3.0, -5.0, 3.0], [4.0, -4.0, 12.0], [23.0, 17.0, 19.0], [713.0, -1522.0, 1893.0], [-89.0, -49.0, -165.0], [10.0, -57.0, 37.0]]}

## CC(O)(O)COc1ccccc1

Energy above the relaxed shape: 4445 meV

{"atoms": ["C", "C", "O", "O", "C", "O", "C", "C", "C", "C", "C", "C", "H", "H", "H", "H", "H", "H", "H", "H", "H", "H", "H", "H"],
 "positions": [[2.1, -0.32, 2.9], [1.821, 0.507, 1.824], [2.777, 0.81, 0.969], [1.095, 1.597, 2.327], [0.748, -0.308, 1.001], [0.243, 0.491, -0.032], [-0.766, 0.282, -0.947], [-1.228, -1.232, -1.082], [-2.243, -1.463, -1.869], [-2.633, -0.501, -2.908], [-2.037, 0.666, -2.843], [-0.983, 1.059, -2.07], [2.873, 0.396, 3.473], [2.529, -1.226, 2.526], [1.513, -0.59, 3.713], [2.545, 1.247, 0.211], [0.618, 2.098, 1.624], [-0.209, -0.455, 1.531], [1.055, -1.089, 0.583], [-1.061, -1.828, -0.252], [-2.717, -2.464, -1.851], [-3.363, -0.88, -3.59], [-2.285, 1.344, -3.666], [-0.549, 1.951, -1.954]],
 "forces": [[6185.0, 288.0, 3633.0], [-8084.0, 639.0, -3853.0], [4738.0, -1118.0, 2327.0], [-241.0, 1803.0, -17.0], [-5028.0, 5659.0, 2974.0], [-13.0, 3796.0, -2568.0], [1714.0, -6342.0, -343.0], [1397.0, 5811.0, 2470.0], [-2581.0, -1056.0, -3647.0], [-386.0, -4328.0, 2836.0], [-275.0, 3235.0, -4096.0], [-541.0, -2684.0, 4086.0], [-636.0, -2095.0, -879.0], [935.0, -439.0, 83.0], [-2362.0, 116.0, 529.0], [-1588.0, 1450.0, -2496.0], [763.0, -935.0, 576.0], [966.0, -737.0, 1073.0], [3101.0, -6857.0, -2857.0], [756.0, -1304.0, 1252.0], [244.0, 699.0, -124.0], [-340.0, 647.0, -483.0], [-13.0, 86.0, 287.0], [1289.0, 3665.0, -762.0]]}

## CC(C)CC(=O)/C=C\c1ccc(Cl)cc1

Energy above the relaxed shape: 848 meV

{"atoms": ["C", "C", "C", "C", "C", "O", "C", "C", "C", "C", "C", "C", "Cl", "C", "C", "H", "H", "H", "H", "H", "H", "H", "H", "H", "H", "H", "H", "H", "H", "H"],
 "positions": [[-0.372, -2.938, 1.623], [-1.268, -1.865, 1.017], [-1.379, -0.67, 1.955], [-0.728, -1.453, -0.347], [-1.665, -0.597, -1.169], [-2.844, -0.484, -0.906], [-1.124, 0.013, -2.424], [-0.077, 0.842, -2.533], [0.715, 1.404, -1.431], [0.126, 1.773, -0.219], [0.889, 2.286, 0.82], [2.257, 2.445, 0.642], [3.408, 3.208, 2.192], [2.866, 2.111, -0.561], [2.09, 1.603, -1.593], [-0.749, -3.256, 2.595], [0.64, -2.555, 1.767], [-0.311, -3.817, 0.98], [-2.268, -2.278, 0.868], [-1.763, -0.981, 2.927], [-0.398, -0.218, 2.114], [-2.052, 0.087, 1.555], [0.238, -0.953, -0.253], [-0.539, -2.34, -0.963], [-1.681, -0.247, -3.315], [0.209, 1.163, -3.529], [-0.943, 1.675, -0.091], [0.43, 2.57, 1.756], [3.93, 2.252, -0.683], [2.559, 1.345, -2.534]],
 "forces": [[3.0, -7.0, -33.0], [-12.0, -13.0, -5.0], [-5.0, -14.0, 9.0], [-1.0, -9.0, 10.0], [6.0, -17.0, -2.0], [-10.0, 16.0, -7.0], [-3.0, 0.0, 40.0], [-4.0, 15.0, -59.0], [44.0, 11.0, 29.0], [59.0, -51.0, -148.0], [465.0, 380.0, 776.0], [1018.0, 676.0, 1423.0], [-2036.0, -1349.0, -2747.0], [619.0, 351.0, 621.0], [-176.0, -21.0, 44.0], [-1.0, 0.0, 6.0], [-1.0, -8.0, 5.0], [0.0, 21.0, 16.0], [14.0, 5.0, 2.0], [-4.0, 8.0, -7.0], [9.0, 4.0, 2.0], [-4.0, 4.0, 4.0], [9.0, 5.0, 2.0], [2.0, -1.0, -5.0], [3.0, -6.0, -10.0], [-2.0, 1.0, 16.0], [24.0, 17.0, 39.0], [-32.0, -12.0, -18.0], [-6.0, -16.0, -38.0], [27.0, 10.0, 36.0]]}

## COS(=O)(=O)c1cccc(S)c1

Energy above the relaxed shape: 1197 meV

{"atoms": ["C", "O", "S", "O", "O", "C", "C", "C", "C", "C", "S", "C", "H", "H", "H", "H", "H", "H", "H", "H"],
 "positions": [[-2.778, 0.172, 0.687], [-2.359, 0.922, -0.46], [-1.484, 0.197, -1.482], [-1.884, -1.156, -1.504], [-1.32, 1.041, -2.5], [0.081, 0.179, -0.621], [0.747, 1.411, -0.561], [2.108, 1.433, 0.146], [2.513, 0.216, 0.757], [1.809, -0.959, 0.504], [2.467, -2.395, 1.357], [0.603, -1.031, -0.11], [-1.893, -0.049, 1.267], [-3.276, -0.749, 0.371], [-3.46, 0.851, 1.254], [0.37, 2.315, -1.015], [2.612, 2.397, 0.188], [3.459, 0.213, 1.174], [1.561, -3.248, 0.911], [-0.029, -1.883, -0.128]],
 "forces": [[-750.0, 475.0, 443.0], [-1474.0, 1033.0, 688.0], [2097.0, -4527.0, 6620.0], [-740.0, -918.0, -1085.0], [74.0, 4341.0, -6511.0], [163.0, 785.0, -450.0], [3461.0, -993.0, 1844.0], [-3869.0, -1333.0, -996.0], [-1278.0, 2421.0, -2768.0], [983.0, -1291.0, 2003.0], [245.0, 456.0, -177.0], [-981.0, 2056.0, -598.0], [94.0, -151.0, 338.0], [54.0, 318.0, 155.0], [606.0, -695.0, -525.0], [-107.0, -126.0, -4.0], [161.0, -499.0, 210.0], [1606.0, -319.0, 1151.0], [-248.0, -286.0, -140.0], [-93.0, -745.0, -194.0]]}